Computed enthalpies of homolysis (isolated molecules, 298.15 K, some bonds left out, machine-learned potential, ±2 kJ/mol)

**CC(C)(C)C(CCO)=NO**

bond: radicals formed, enthalpy of homolysis (kJ/mol)
- C-C: C[C](C)C + OCC[C]=NO, 379
- C-C: CC(C)(C)[C]=NO + [CH2]CO, 399
- C-C: [CH2]C(=NO)C(C)(C)C + [CH2]O, 314
- C-O: [CH2]CC(=NO)C(C)(C)C + [OH], 396
- N-O: CC(C)(C)C(=[N])CCO + [OH], 250
- C-H: [CH2]C(C)(C)C(CCO)=NO + [H], 427
- C-H: CC(C)(C)C([CH]CO)=NO + [H], 378
- C-H: CC(C)(C)C(C[CH]O)=NO + [H], 386
- O-H: CC(C)(C)C(CC[O])=NO + [H], 440
- O-H: CC(C)(C)C(CCO)=N[O] + [H], 354

**CC(C)(C)C(CCc1ccccc1)=NO**

- C-C: [CH3] + C[C](C)C(CCc1ccccc1)=NO, 307
- C-C: C[C](C)C + ON=[C]CCc1ccccc1, 386
- C-C: CC(C)(C)[C]=NO + [CH2]Cc1ccccc1, 401
- C-C: [CH2]C(=NO)C(C)(C)C + [CH2]c1ccccc1, 278
- C-C: [CH2]CC(=NO)C(C)(C)C + [c]1ccccc1, 433
- N-O: CC(C)(C)C(=[N])CCc1ccccc1 + [OH], 255
- C-H: [CH2]C(C)(C)C(CCc1ccccc1)=NO + [H], 426
- C-H: CC(C)(C)C([CH]Cc1ccccc1)=NO + [H], 381
- C-H: CC(C)(C)C(C[CH]c1ccccc1)=NO + [H], 369
- C-H: CC(C)(C)C(CCc1[c]cccc1)=NO + [H], 470
- C-H: CC(C)(C)C(CCc1c[c]ccc1)=NO + [H], 470
- C-H: CC(C)(C)C(CCc1cc[c]cc1)=NO + [H], 472
- O-H: CC(C)(C)C(CCc1ccccc1)=N[O] + [H], 346

**CC(C)(C)CC(=NO)S(C)(=O)=O**

- C-C: [CH3] + C[C](C)CC(=NO)S(C)(=O)=O, 360
- C-C: C[C](C)C + [CH2]C(=NO)S(C)(=O)=O, 319
- C-C: [CH2]C(C)(C)C + CS(=O)(=O)[C]=NO, 420
- N-O: CC(C)(C)CC(=[N])S(C)(=O)=O + [OH], 247
- C-S: CC(C)(C)C[C]=NO + C[S](=O)=O, 297
- C-S: CC(C)(C)CC(=NO)[S](=O)=O + [CH3], 304
- C-H: [CH2]C(C)(C)CC(=NO)S(C)(=O)=O + [H], 430
- C-H: CC(C)(C)[CH]C(=NO)S(C)(=O)=O + [H], 375
- O-H: CC(C)(C)CC(=N[O])S(C)(=O)=O + [H], 353
- C-H: [CH2]S(=O)(=O)C(CC(C)(C)C)=NO + [H], 439

**CC(C)(C)CC(C=O)=NO**

- C-C: [CH3] + C[C](C)CC(C=O)=NO, 364
- C-C: C[C](C)C + [CH2]C(C=O)=NO, 313
- C-C: [CH2]C(C)(C)C + O=C[C]=NO, 423
- C-C: CC(C)(C)C[C]=NO + [CH]=O, 376
- N-O: CC(C)(C)CC(=[N])C=O + [OH], 268
- C-H: [CH2]C(C)(C)CC(C=O)=NO + [H], 428
- C-H: CC(C)(C)[CH]C(C=O)=NO + [H], 389
- C-H: CC(C)(C)CC([C]=O)=NO + [H], 388
- O-H: CC(C)(C)CC(C=O)=N[O] + [H], 344

**CC(C)(C)CC(CC#N)=NO**

- C-C: [CH3] + C[C](C)CC(CC#N)=NO, 363
- C-C: C[C](C)C + [CH2]C(CC#N)=NO, 305
- C-C: [CH2]C(C)(C)C + N#CC[C]=NO, 418
- C-C: CC(C)(C)C[C]=NO + [CH2]C#N, 365
- C-C: [CH2]C(CC(C)(C)C)=NO + [C]#N, 447
- N-O: CC(C)(C)CC(=[N])CC#N + [OH], 265
- C-H: [CH2]C(C)(C)CC(CC#N)=NO + [H], 425
- C-H: CC(C)(C)[CH]C(CC#N)=NO + [H], 371
- C-H: CC(C)(C)CC([CH]C#N)=NO + [H], 346
- O-H: CC(C)(C)CC(CC#N)=N[O] + [H], 358

**CC(C)(C)CC=NO**

- C-C: [CH3] + C[C](C)CC=NO, 366
- C-C: C[C](C)C + [CH2]C=NO, 303
- C-C: [CH2]C(C)(C)C + [CH]=NO, 408
- N-O: CC(C)(C)CC=[N] + [OH], 258
- C-H: [CH2]C(C)(C)CC=NO + [H], 429
- C-H: CC(C)(C)[CH]C=NO + [H], 359
- C-H: CC(C)(C)C[C]=NO + [H], 433
- O-H: CC(C)(C)CC=N[O] + [H], 350